**Conformers, calculated (gas phase, atoms numbered as in the SMILES, hydrogens last, ±0.004 eV)**

CN[C@@H]1OOCC[C@@H](B(O)O)[C@H]1[C@H](C)CC(=O)OC

| conformer | shape | relative energy (eV) |
| --- | --- | --- |
| 1 | C1-N2-C3-O4 -54°; C7-C8-B9-O10 -26°; C8-B9-O10-H30 -177°; C8-B9-O11-H31 179°; C8-C12-C13-C14 -67° | 0.000 |
| 2 | C1-N2-C3-O4 -54°; C7-C8-B9-O10 155°; C8-B9-O10-H30 177°; C8-B9-O11-H31 3°; C8-C12-C13-C14 -137° | 0.043 |
| 3 | C1-N2-C3-O4 67°; C7-C8-B9-O10 67°; C8-B9-O10-H30 3°; C8-B9-O11-H31 178°; C8-C12-C13-C14 -153°; hydrogen bond O10-H···O4 1.87 Å | 0.055 |
| 4 | C1-N2-C3-O4 -52°; C7-C8-B9-O10 74°; C8-B9-O10-H30 -1°; C8-B9-O11-H31 -2°; C8-C12-C13-C14 -51°; hydrogen bond O10-H···O4 1.85 Å | 0.073 |
| 5 | C1-N2-C3-O4 -55°; C7-C8-B9-O10 153°; C8-B9-O10-H30 179°; C8-B9-O11-H31 -177°; C8-C12-C13-C14 -159° | 0.131 |

CN[C@@H]1S[C@@H](C(=O)O)C[C@@H](F)[C@@H](C=O)C[C@H]1CO

| conformer | shape | relative energy (eV) |
| --- | --- | --- |
| 1 | C1-N2-C3-S4 -69°; S4-C5-C6-O7 89°; C5-C6-O8-H25 177°; C10-C12-C13-O14 141°; C15-C16-C17-O18 -163°; hydrogen bond O18-H···N2 1.97 Å | 0.000 |
| 2 | C1-N2-C3-S4 57°; S4-C5-C6-O7 81°; C5-C6-O8-H25 177°; C10-C12-C13-O14 -64°; C15-C16-C17-O18 74° | 0.114 |
| 3 | C1-N2-C3-S4 58°; S4-C5-C6-O7 83°; C5-C6-O8-H25 177°; C10-C12-C13-O14 -39°; C15-C16-C17-O18 -58° | 0.224 |
| 4 | C1-N2-C3-S4 -67°; S4-C5-C6-O7 101°; C5-C6-O8-H25 178°; C10-C12-C13-O14 139°; C15-C16-C17-O18 -178° | 0.246 |
| 5 | C1-N2-C3-S4 58°; S4-C5-C6-O7 155°; C5-C6-O8-H25 6°; C10-C12-C13-O14 -79°; C15-C16-C17-O18 74° | 0.263 |